# Computed vibrations (isolated molecules, harmonic)

## OC[C@@H](CC1CCC1)C1CC1, C10H18O

Frequencies (harmonic, cm-1): 50, 72, 93, 100, 134, 154, 180, 253, 260, 284, 331, 390, 432, 492, 500, 638, 768, 776, 792, 815, 830, 881, 906, 916, 938, 939, 958, 977, 989, 1029, 1050, 1062, 1078, 1087, 1109, 1126, 1139, 1150, 1192, 1202, 1204, 1215, 1224, 1243, 1258, 1265, 1272, 1279, 1291, 1316, 1322, 1367, 1389, 1407, 1415, 1437, 1473, 1480, 1484, 1490, 1510, 1517, 1518, 2993, 2996, 3015, 3036, 3046, 3049, 3067, 3068, 3104, 3107, 3111, 3130, 3135, 3140, 3145, 3225, 3238, 3855
Zero-point energy: 165.7 kcal/mol
Entropy at 298.15 K (vibrations below 60 cm^-1 counted as 60): 452.8 J/(mol K)
Rotational constants (GHz): 1.386, 0.710, 0.530

## C#C[C@@H](CCC)C(=O)O, C7H10O2

Frequencies (harmonic, cm-1): 31, 79, 90, 122, 137, 213, 246, 300, 334, 403, 424, 580, 590, 641, 653, 661, 744, 749, 845, 911, 920, 980, 1061, 1092, 1126, 1149, 1184, 1256, 1276, 1321, 1334, 1352, 1394, 1412, 1420, 1491, 1503, 1508, 1518, 1824, 2176, 3029, 3036, 3046, 3050, 3073, 3102, 3113, 3119, 3463, 3770
Zero-point energy: 98.4 kcal/mol
Entropy at 298.15 K (vibrations below 60 cm^-1 counted as 60): 417.7 J/(mol K)
Rotational constants (GHz): 2.334, 1.000, 0.779

## N#Cc1nc(C(N)=O)co1, C5H3N3O2

Frequencies (harmonic, cm-1): 74, 117, 120, 216, 229, 287, 374, 460, 465, 558, 577, 629, 639, 685, 721, 776, 847, 975, 997, 1102, 1145, 1186, 1280, 1336, 1397, 1574, 1606, 1644, 1771, 2302, 3314, 3603, 3745
Zero-point energy: 52.5 kcal/mol
Entropy at 298.15 K (vibrations below 60 cm^-1 counted as 60): 383.4 J/(mol K)
Rotational constants (GHz): 4.008, 0.786, 0.657

## O=Cc1cnccc1F, C6H4FNO

Frequencies (harmonic, cm-1): 98, 174, 197, 260, 345, 412, 511, 552, 562, 659, 747, 822, 847, 864, 960, 1002, 1024, 1057, 1185, 1206, 1265, 1290, 1328, 1427, 1446, 1524, 1620, 1654, 1752, 2996, 3188, 3195, 3227
Zero-point energy: 56.3 kcal/mol
Entropy at 298.15 K (vibrations below 60 cm^-1 counted as 60): 353.2 J/(mol K)
Rotational constants (GHz): 2.583, 1.604, 0.990

## FC(F)[C@@H]1CC[C@@H](OC(F)(F)F)C1, C7H9F5O

Frequencies (harmonic, cm-1): 30, 37, 63, 100, 133, 164, 200, 248, 338, 358, 408, 444, 480, 524, 584, 627, 658, 665, 681, 744, 819, 857, 878, 924, 946, 968, 994, 1021, 1053, 1074, 1101, 1129, 1164, 1181, 1196, 1226, 1235, 1265, 1300, 1319, 1324, 1327, 1354, 1361, 1384, 1410, 1418, 1425, 1482, 1492, 1508, 3065, 3073, 3079, 3087, 3100, 3115, 3122, 3141, 3146
Zero-point energy: 103.7 kcal/mol
Entropy at 298.15 K (vibrations below 60 cm^-1 counted as 60): 455.3 J/(mol K)
Rotational constants (GHz): 1.984, 0.360, 0.344

## C[C@@H]1CCC[C@@H]1/C(NO)=C(\S)c1cccc2c(F)cnnc12, C16H18FN3OS

Frequencies (harmonic, cm-1): 25, 41, 44, 49, 70, 101, 122, 136, 141, 167, 174, 215, 232, 238, 260, 268, 276, 291, 297, 309, 345, 377, 380, 425, 445, 475, 476, 527, 555, 560, 568, 576, 605, 624, 660, 694, 729, 763, 785, 807, 830, 841, 855, 868, 888, 895, 910, 914, 925, 939, 943, 986, 1000, 1004, 1005, 1029, 1039, 1052, 1057, 1074, 1118, 1126, 1153, 1163, 1187, 1203, 1209, 1228, 1252, 1278, 1294, 1304, 1310, 1317, 1324, 1328, 1337, 1347, 1356, 1376, 1382, 1408, 1415, 1438, 1458, 1479, 1494, 1499, 1502, 1512, 1518, 1542, 1591, 1630, 1654, 1658, 2675, 3025, 3029, 3032, 3040, 3053, 3066, 3093, 3100, 3102, 3108, 3111, 3190, 3202, 3218, 3220, 3513, 3817
Zero-point energy: 200.0 kcal/mol
Entropy at 298.15 K (vibrations below 60 cm^-1 counted as 60): 612.2 J/(mol K)
Rotational constants (GHz): 0.540, 0.156, 0.138